## Conformers (calculated, isolated molecules, atoms numbered as in the SMILES, hydrogens last, ±0.004 eV)

### CO[C@@](NC(C)=O)(c1cncc([N+](=O)[O-])n1)[C@H]1CCOC[C@H]1Cl

conformer,shape,ΔE (eV)
1,C1-O2-C3-N4 -42°; O2-C3-N4-C5 -59°; C3-N4-C5-C6 -172°; O2-C3-C8-C9 21°; C11-C12-N13-O14 5°; C3 on C17 equatorial; Cl23 on C22 axial,0.000
2,C1-O2-C3-N4 -47°; O2-C3-N4-C5 -45°; C3-N4-C5-C6 -173°; O2-C3-C8-C9 39°; C11-C12-N13-O14 7°; C3 on C17 equatorial; Cl23 on C22 axial; hydrogen bond N4-H···N16 2.11 Å,0.106
3,C1-O2-C3-N4 44°; O2-C3-N4-C5 72°; C3-N4-C5-C6 168°; O2-C3-C8-C9 8°; C11-C12-N13-O14 176°; C3 on C17 equatorial; Cl23 on C22 axial,0.107
4,C1-O2-C3-N4 -66°; O2-C3-N4-C5 179°; C3-N4-C5-C6 170°; O2-C3-C8-C9 -89°; C11-C12-N13-O14 -179°; C3 on C17 equatorial; Cl23 on C22 axial,0.140
5,C1-O2-C3-N4 -56°; O2-C3-N4-C5 85°; C3-N4-C5-C6 -175°; O2-C3-C8-C9 -173°; C11-C12-N13-O14 170°; C3 on C17 equatorial; Cl23 on C22 axial,0.189

### CO[C@@H](NC(C)=O)C(=O)c1nnsn1

conformer,shape,ΔE (eV)
1,C1-O2-C3-N4 78°; O2-C3-N4-C5 -103°; C3-N4-C5-C6 -175°; O2-C3-C8-O9 -114°; C3-C8-C10-N11 21°,0.000
2,C1-O2-C3-N4 76°; O2-C3-N4-C5 -105°; C3-N4-C5-C6 -174°; O2-C3-C8-O9 -113°; C3-C8-C10-N11 -162°,0.014
3,C1-O2-C3-N4 -59°; O2-C3-N4-C5 98°; C3-N4-C5-C6 -177°; O2-C3-C8-O9 5°; C3-C8-C10-N11 -14°,0.116
4,C1-O2-C3-N4 -52°; O2-C3-N4-C5 -72°; C3-N4-C5-C6 -9°; O2-C3-C8-O9 -107°; C3-C8-C10-N11 -157°,0.169
5,C1-O2-C3-N4 158°; O2-C3-N4-C5 163°; C3-N4-C5-C6 -174°; O2-C3-C8-O9 94°; C3-C8-C10-N11 9°,0.184